Heats of reaction (computed, isolated molecules, 298.15 K, ±3 kJ/mol)

reaction: heat of reaction (kJ/mol) | Gibbs energy of reaction (kJ/mol) | log10 K
Cc1ncc(C(F)F)o1 + ClCl (chlorine) -> Cc1ncc(C(F)(F)Cl)o1 + Cl (hydrogen chloride): -119.1 | -115.5 | 20.2
CSCCC(C)C#N + C (methane) -> CCC#N + CCCSC: 19.0 | 8.3 | -1.4
N#CC(N)(Cc1ccc(N)cc1)C(=O)O + CN (methylamine) -> CNC(=O)C(N)(C#N)Cc1ccc(N)cc1 + O (water): -44.4 | -42.1 | 7.4